## Conformers of ONc1cc(NNCC[C@@]23CCC[C@H]2CNCO3)cs1, computed (gas phase, atoms numbered as in the SMILES, hydrogens last, machine-learned potential, ±0.1 kcal/mol)

conformer,shape,ΔE (kcal/mol)
1,H21-O1-N2-C3 125°; O1-N2-C3-C4 132°; C4-C5-N6-N7 169°; C5-N6-N7-C8 159°; N6-N7-C8-C9 -175°; C9 on C10 axial; C11 on C10 equatorial; C13 on C14 equatorial,0.00
2,H21-O1-N2-C3 -121°; O1-N2-C3-C4 -160°; C4-C5-N6-N7 157°; C5-N6-N7-C8 -55°; N6-N7-C8-C9 168°; C9 on C10 axial; C11 on C10 equatorial; C13 on C14 equatorial,0.92
3,H21-O1-N2-C3 119°; O1-N2-C3-C4 -15°; C4-C5-N6-N7 40°; C5-N6-N7-C8 -99°; N6-N7-C8-C9 -71°; C9 on C10 axial; C11 on C10 equatorial; C13 on C14 equatorial,1.36
4,H21-O1-N2-C3 -121°; O1-N2-C3-C4 20°; C4-C5-N6-N7 169°; C5-N6-N7-C8 163°; N6-N7-C8-C9 169°; C9 on C10 axial; C11 on C10 equatorial; C13 on C14 equatorial,2.39
5,H21-O1-N2-C3 125°; O1-N2-C3-C4 141°; C4-C5-N6-N7 -162°; C5-N6-N7-C8 81°; N6-N7-C8-C9 66°; C9 on C10 axial; C11 on C10 equatorial; C13 on C14 equatorial,3.62